Calculated bond dissociation enthalpy by substituent (isolated molecules, 298.15 K, from a machine-learned potential, ±0.02 eV)

substituent: molecule | product | bond dissociation enthalpy (eV)
azido: [N-]=[N+]=NCC[N+](=O)[O-] | [CH2]N=[N+]=[N-] + [CH2][N+](=O)[O-] | 3.507
dimethylphosphoryl: CP(C)(=O)CC[N+](=O)[O-] | [CH2]P(C)(C)=O + [CH2][N+](=O)[O-] | 3.906
ethyl: CCCC[N+](=O)[O-] | [CH2]CC + [CH2][N+](=O)[O-] | 3.946
H: CC[N+](=O)[O-] | [CH3] + [CH2][N+](=O)[O-] | 3.949
allyl: C=CCCC[N+](=O)[O-] | [CH2]CC=C + [CH2][N+](=O)[O-] | 3.971

2-furyl: COCC(F)Cc1ccco1 | COCC(F)[CH]c1ccco1 + [H] | 3.748
4-methylphenyl: COCC(F)Cc1ccc(C)cc1 | COCC(F)[CH]c1ccc(C)cc1 + [H] | 4.002
methyl: CCC(F)COC | C[CH]C(F)COC + [H] | 4.342
carboxymethyl: COCC(F)CCC(=O)O | COCC(F)[CH]CC(=O)O + [H] | 4.367
H: COCC(C)F | [CH2]C(F)COC + [H] | 4.480

4-methylphenyl: Cc1ccc(-c2cccc(CC#N)c2)cc1 | Cc1ccc(-c2[c]ccc(CC#N)c2)cc1 + [H] | 4.899
dimethoxyphosphoryl: COP(=O)(OC)c1cccc(CC#N)c1 | COP(=O)(OC)c1[c]ccc(CC#N)c1 + [H] | 4.933
nitroamino: N#CCc1cccc(N[N+](=O)[O-])c1 | N#CCc1cc[c]c(N[N+](=O)[O-])c1 + [H] | 4.945
azido: N#CCc1cccc(N=[N+]=[N-])c1 | N#CCc1cc[c]c(N=[N+]=[N-])c1 + [H] | 4.949
methylperoxy: COOc1cccc(CC#N)c1 | COOc1[c]ccc(CC#N)c1 + [H] | 4.997